# Enthalpies of homolysis, calculated (isolated molecules, 298.15 K, machine-learned potential, ±0.5 kcal/mol)

## COc1ccc(C(CCC(=O)O)(OC)OC)cc1

bond	radicals formed	enthalpy of homolysis (kcal/mol)
C-O	[CH3] + COC(CCC(=O)O)(OC)c1ccc([O])cc1	65.0
C-O	C[O] + COC(CCC(=O)O)(OC)c1cc[c]cc1	102.1
C-C	COc1cc[c]cc1 + CO[C](CCC(=O)O)OC	102.2
C-C	CO[C](OC)c1ccc(OC)cc1 + [CH2]CC(=O)O	81.3
C-C	[CH2]C(OC)(OC)c1ccc(OC)cc1 + [CH2]C(=O)O	88.1
C-C	[CH2]CC(OC)(OC)c1ccc(OC)cc1 + O=[C]O	93.4
C-O	COc1ccc(C(CC[C]=O)(OC)OC)cc1 + [OH]	109.4
C-O	CO[C](CCC(=O)O)c1ccc(OC)cc1 + C[O]	82.1
C-O	COc1ccc(C([O])(CCC(=O)O)OC)cc1 + [CH3]	84.2
C-H	[CH2]Oc1ccc(C(CCC(=O)O)(OC)OC)cc1 + [H]	97.6
C-H	COc1[c]cc(C(CCC(=O)O)(OC)OC)cc1 + [H]	112.8
C-H	COc1c[c]c(C(CCC(=O)O)(OC)OC)cc1 + [H]	112.9
C-H	COc1ccc(C([CH]CC(=O)O)(OC)OC)cc1 + [H]	100.2
C-H	COc1ccc(C(C[CH]C(=O)O)(OC)OC)cc1 + [H]	94.4
O-H	COc1ccc(C(CCC([O])=O)(OC)OC)cc1 + [H]	109.5
C-H	[CH2]OC(CCC(=O)O)(OC)c1ccc(OC)cc1 + [H]	97.7

## CC(=O)c1cnc([N+](=O)[O-])nc1

bond	radicals formed	enthalpy of homolysis (kcal/mol)
C-C	[CH3] + O=[C]c1cnc([N+](=O)[O-])nc1	86.3
C-C	C[C]=O + O=[N+]([O-])c1nc[c]cn1	98.3
C-H	[CH2]C(=O)c1cnc([N+](=O)[O-])nc1 + [H]	95.8
C-H	CC(=O)c1[c]nc([N+](=O)[O-])nc1 + [H]	107.3
C-N	CC(=O)c1cn[c]nc1 + O=[N+][O-]	62.6

## Cc1ccc(-c2ccc([N+](=O)[O-])cc2)s1

bond	radicals formed	enthalpy of homolysis (kcal/mol)
C-C	[CH3] + O=[N+]([O-])c1ccc(-c2cc[c]s2)cc1	108.8
C-C	Cc1cc[c]s1 + O=[N+]([O-])c1cc[c]cc1	124.4
C-H	[CH2]c1ccc(-c2ccc([N+](=O)[O-])cc2)s1 + [H]	85.2
C-H	Cc1[c]cc(-c2ccc([N+](=O)[O-])cc2)s1 + [H]	115.6
C-H	Cc1c[c]c(-c2ccc([N+](=O)[O-])cc2)s1 + [H]	114.8
C-H	Cc1ccc(-c2[c]cc([N+](=O)[O-])cc2)s1 + [H]	113.2
C-H	Cc1ccc(-c2c[c]c([N+](=O)[O-])cc2)s1 + [H]	115.5
C-N	Cc1ccc(-c2cc[c]cc2)s1 + O=[N+][O-]	74.4

## NC1CC(C(=O)O)CCC1=O

bond	radicals formed	enthalpy of homolysis (kcal/mol)
C-N	[NH2] + O=C1[CH]CC(C(=O)O)CC1	78.9
C-C	NC1C[CH]CCC1=O + O=[C]O	91.1
C-O	NC1CC([C]=O)CCC1=O + [OH]	109.2
N-H	[NH]C1CC(C(=O)O)CCC1=O + [H]	101.2
C-H	N[C]1CC(C(=O)O)CCC1=O + [H]	74.6
C-H	NC1[CH]C(C(=O)O)CCC1=O + [H]	99.6
C-H	NC1C[C](C(=O)O)CCC1=O + [H]	91.3
O-H	NC1CC(C([O])=O)CCC1=O + [H]	109.3
C-H	NC1CC(C(=O)O)[CH]CC1=O + [H]	99.5
C-H	NC1CC(C(=O)O)C[CH]C1=O + [H]	91.6

## C=NCC(C)=O

bond	radicals formed	enthalpy of homolysis (kcal/mol)
C-N	C=[N] + [CH2]C(C)=O	66.7
C-C	[CH2]N=C + C[C]=O	70.3
C-C	C=NC[C]=O + [CH3]	85.8
C-H	[CH]=NCC(C)=O + [H]	97.9
C-H	C=N[CH]C(C)=O + [H]	81.4
C-H	[CH2]C(=O)CN=C + [H]	95.8

## CP(C)c1nc(N)c(N)[nH]1

bond	radicals formed	enthalpy of homolysis (kcal/mol)
C-P	[CH3] + C[P]c1nc(N)c(N)[nH]1	69.1
C-P	C[P]C + Nc1n[c][nH]c1N	91.1
C-N	CP(C)c1n[c]c(N)[nH]1 + [NH2]	107.7
C-N	CP(C)c1nc(N)[c][nH]1 + [NH2]	101.4
C-H	[CH2]P(C)c1nc(N)c(N)[nH]1 + [H]	99.2
N-H	CP(C)c1nc([NH])c(N)[nH]1 + [H]	80.9
N-H	CP(C)c1nc(N)c([NH])[nH]1 + [H]	73.7
N-H	CP(C)C1=NC(N)=C(N)[N]1 + [H]	71.8